Calculated geometry (gas phase, Å, at the energy minimum)

30
C13H13ClO2S
O 0.5584 4.0703 -2.1652
H 0.6741 2.3494 -4.4162
C 1.0600 -0.5317 -0.5460
C -1.3422 -2.6080 1.0480
Cl -1.3149 -3.6143 4.9078
C -0.4550 1.8580 -0.3982
O 2.6935 2.8409 -2.4918
H 1.5044 2.6304 -0.0056
H 0.9942 0.8522 -3.4939
H -0.9949 2.7932 -0.3379
H 0.3832 0.0455 2.2336
H 2.7677 0.6394 -0.9091
C -1.5541 -3.2970 2.2386
C 1.0056 1.9448 -0.7006
H -2.1437 0.6945 0.0063
C -0.3613 -1.5647 3.4306
H 0.0145 -1.1696 4.3626
C -1.0841 0.6960 -0.2187
C -1.0597 -2.7666 3.4203
H -1.7263 -3.0183 0.1229
C -0.6464 -1.4034 1.0317
C -0.1597 -0.8909 2.2347
H -0.5492 1.7441 -3.2621
S 1.2800 2.8331 -2.2474
C -0.4110 -0.6463 -0.2638
C 0.5121 1.8253 -3.4774
H 1.6193 -1.4592 -0.5661
H -0.8726 -1.2380 -1.0625
H -2.0938 -4.2321 2.2519
C 1.7018 0.6230 -0.7265

Structure: CS(=O)(=O)[C@@H]1C=C[C@@H](c2ccc(Cl)cc2)C=C1

19
C8H9BrO
H -1.2279 2.3322 1.4119
C 0.8187 -0.8292 0.5495
C 0.0735 -0.1804 -0.4418
H -0.4679 1.1621 -2.7868
C 0.0857 0.7981 2.1619
C -1.4604 1.1673 -2.3330
H 1.3974 -0.8503 2.6125
H 2.1043 -1.9561 -0.7620
O -1.4127 1.6559 -1.0062
H 0.0882 1.1808 3.1724
C -0.6506 1.4468 1.1886
H -2.1045 1.8479 -2.8794
Br 0.4619 -3.6247 0.0259
H 2.3296 -2.2954 0.9691
C 1.6094 -2.0423 0.1995
C 0.8237 -0.3436 1.8488
H -1.8804 0.1608 -2.3668
C -0.6594 0.9546 -0.1205
H 0.0714 -0.5845 -1.4435

Structure: COc1cccc(CBr)c1

47
C14H24BClNO4PS
C 1.9036 0.8973 -0.4525
H 0.1705 1.0316 -1.6175
C 2.6904 -0.1899 -0.1356
H 3.9157 2.7671 -0.3718
C 1.8634 2.2865 0.1082
H -3.9079 1.5273 0.9746
C -0.4799 -0.2574 2.7692
C 0.5870 -3.4432 -2.5216
C -2.1352 -0.4677 0.9176
H 2.5870 -2.3054 -0.8514
H -2.3088 -0.8158 -1.7052
H 1.3281 1.8007 2.1748
H -0.4614 0.6393 3.3879
H 0.1602 -0.2224 -4.4558
O -1.0539 2.1738 -0.3189
Cl -4.1701 -1.7623 2.2344
S -0.7396 1.8874 1.0594
C 3.2563 2.7756 0.4934
C -0.7455 0.1166 1.2883
O -2.9751 -0.1468 -1.5097
H -0.2737 -1.8374 -5.0109
C -1.6618 -1.1430 3.1773
H 1.6338 -3.4592 -2.8248
H 3.6930 2.1349 1.2596
H -1.8971 -1.0810 4.2373
H 0.4945 -3.8416 -1.5130
H 1.4015 -1.4925 -4.5101
N 0.9759 0.4760 -1.3675
O -1.5654 2.4707 2.0847
H 0.0256 -0.2672 0.6251
C 2.1963 -1.3024 -0.8683
H 3.5312 -0.1877 0.5373
H 3.2119 3.7898 0.8883
H -1.9269 -1.4812 0.5568
P -0.1119 -1.7557 -2.5978
H -3.1753 0.3060 2.6676
O -3.9644 1.1893 0.0808
C -2.7870 -0.6393 2.2896
C 0.3509 -1.2845 -4.3095
H 0.0133 -4.0802 -3.1932
C 0.9491 2.3925 1.3396
B -3.0344 0.2436 -0.2132
H 0.4768 -0.7645 2.8758
H -1.4681 -2.1869 2.9285
C 1.1200 -0.8684 -1.6208
H 1.4519 2.9487 -0.6554
H 0.8555 3.4291 1.6682

Structure: C[C@H](CS(=O)(=O)[C@H]1CC[C@H](Cl)[C@H]1B(O)O)c1ccc(P(C)C)[nH]1